# Conformers of CS(=O)(=O)[C@@H]1CCO[C@@H](C#Cc2ccc(C(F)F)cc2N)C1 (computed, isolated molecules, atoms numbered as in the SMILES, hydrogens last, from a machine-learned potential, ±0.4 kJ/mol)

conformer: shape | ΔE (kJ/mol)
- 1: C1-S2-C5-C6 -165°; C14-C15-C16-F17 151°; C19-C20-N21-H36 26°; S2 on C5 axial; C10 on C9 equatorial | 0.00
- 2: C1-S2-C5-C6 -68°; C14-C15-C16-F17 161°; C19-C20-N21-H36 27°; S2 on C5 axial; C10 on C9 equatorial | 1.74
- 3: C1-S2-C5-C6 -164°; C14-C15-C16-F17 39°; C19-C20-N21-H36 27°; S2 on C5 axial; C10 on C9 equatorial | 4.32
- 4: C1-S2-C5-C6 -69°; C14-C15-C16-F17 59°; C19-C20-N21-H36 163°; S2 on C5 axial; C10 on C9 equatorial | 4.50
- 5: C1-S2-C5-C6 73°; C14-C15-C16-F17 155°; C19-C20-N21-H36 -163°; S2 on C5 axial; C10 on C9 equatorial | 13.59